**Calculated electron affinities of radicals (gas phase, 298.15 K, machine-learned potential, ±2 kJ/mol)**

| radical | anion | electron affinity (kJ/mol) |
| --- | --- | --- |
| C1=C2CCCCC2=N[N]1 | c1[n-]nc2c1CCCC2 | 260.8 |
| CCC1CC2(Cc3ccc4c(c3CN)N=C[N]4)CCCCC12 | CCC1CC2(Cc3ccc4[n-]cnc4c3CN)CCCCC12 | 317.8 |
| CCC1CC2(Cc3ccc4[nH]cnc4c3C[NH])CCCCC12 | CCC1CC2(Cc3ccc4[nH]cnc4c3C[NH-])CCCCC12 | 92.9 |
| [CH2]C(=O)c1cc(C(=O)OC)oc1Cl | [CH2-]C(=O)c1cc(C(=O)OC)oc1Cl | 228.9 |
| COC(=O)[C]1COC(C2CC2)C1 | COC(=O)[C-]1COC(C2CC2)C1 | 160.6 |
| [C]#Cc1cccc(C(=O)NCC=C)c1 | [C-]#Cc1cccc(C(=O)NCC=C)c1 | 330.9 |
| C#Cc1cccc(C(=O)[N]CC=C)c1 | C#Cc1cccc(C(=O)[N-]CC=C)c1 | 305.1 |
| C=CC(CC[O])CC(C=C)c1ccc(C)cc1 | C=CC(CC[O-])CC(C=C)c1ccc(C)cc1 | 205.7 |